**Bonds broken and formed, computed (isolated molecules, 298.15 K, bond dissociation enthalpies in kJ/mol, from a machine-learned potential, ±2 kJ/mol)**

CC=C=CC=O + bromine, BrBr → O=CC=C=CBr + bromomethane, CBr: ΔH 1.4 kJ/mol
  broken: C-C in CC=C=CC=O 328.8, Br-Br in bromine, BrBr 192.5
  formed: C-Br in O=CC=C=CBr 226.4, C-Br in bromomethane, CBr 293.5

Cc1nc(C=O)cs1 + water, O → Cc1nc(O)cs1 + formaldehyde, C=O: ΔH 67.0 kJ/mol
  broken: C-C in Cc1nc(C=O)cs1 421.3, O-H in water, O 496.4
  formed: C-O in Cc1nc(O)cs1 482.2, C-H in formaldehyde, C=O 368.5